Electron affinities of radicals, computed (isolated molecules, 298.15 K, from a machine-learned potential, ±2 kJ/mol):

radical,anion,electron affinity (kJ/mol)
C=CCOc1cccc([S])c1,C=CCOc1cccc([S-])c1,234